Electron affinities of radicals (calculated, gas phase, 298.15 K, ±0.03 eV)

| radical | anion | electron affinity (eV) |
| --- | --- | --- |
| [O]N=C(CCc1ccccc1)C(F)F | [O-]N=C(CCc1ccccc1)C(F)F | 2.331 |